# Calculated heats of reaction (gas phase, 298.15 K, ±3 kJ/mol)

reaction: reaction enthalpy (kJ/mol)
- CC(C)(C)c1cncnc1 + O[N+](=O)[O-] (nitric acid) = CC(C)(C)c1cnc([N+](=O)[O-])nc1 + O (water): -105
- CC(C)(C)c1cncnc1 + ClCl (chlorine) = CC(C)(CCl)c1cncnc1 + Cl (hydrogen chloride): -117
- CC(C)(C)c1cncnc1 + C (methane) = CC(C)C (isobutane) + Cc1cncnc1: 13
- CC(C)(C)c1cncnc1 + ClCl (chlorine) = CC(C)(C)c1cnc(Cl)nc1 + Cl (hydrogen chloride): -125
- OCc1ncccc1Br + ClCl (chlorine) = OCc1nc(Cl)ccc1Br + Cl (hydrogen chloride): -124
- OCc1ncccc1Br + ClCl (chlorine) = OC(Cl)c1ncccc1Br + Cl (hydrogen chloride): -135
- OCc1ncccc1Br + O[N+](=O)[O-] (nitric acid) = O=[N+]([O-])c1cnc(CO)c(Br)c1 + O (water): -111
- OCc1ncccc1Br + Cl (hydrogen chloride) = OCc1ncccc1Cl + Br (hydrogen bromide): 5
- CC(C)C(O)C(=O)OCS = CC(C)=CC(=O)OCS + O (water): 32
- CC(C)C(O)C(=O)OCS + ClCl (chlorine) = CC(C)(Cl)C(O)C(=O)OCS + Cl (hydrogen chloride): -128
- CC(C)C(O)C(=O)OCS = CC(C)C(=O)C(=O)OCS + [H][H] (hydrogen): 95
- CC(C)C(O)C(=O)OCS + C (methane) = CC (ethane) + CCC(O)C(=O)OCS: 18
- OC1CCN(C2CC2)C1 + ClCl (chlorine) = OC1CCN(C2(Cl)CC2)C1 + Cl (hydrogen chloride): -138
- OC1CCN(C2CC2)C1 + ClCl (chlorine) = OC1CN(C2CC2)CC1Cl + Cl (hydrogen chloride): -125
- OC1CCN(C2CC2)C1 = C1=CN(C2CC2)CC1 + O (water): 32
- OC1CCN(C2CC2)C1 = O=C1CCN(C2CC2)C1 + [H][H] (hydrogen): 58